Tautomeric equilibria, computed (isolated molecules, 298.15 K, ±0.014 to 0.03 eV)

tautomer A	tautomer B	ΔH (A to B) (eV)	ΔG (A to B) (eV)	B at equilibrium (%)
O=[N+]([O-])NCC(O)=NCBr	O=C(CN[N+](=O)[O-])NCBr	-0.460	-0.460	>99
O=[N+]([O-])NC=C(O)NCBr	O=C(CN[N+](=O)[O-])NCBr	-0.759	-0.782	>99
OCC(O)=NCBr	O=C(CO)NCBr	-0.544	-0.562	>99
OC=C(O)NCBr	O=C(CO)NCBr	-0.963	-0.975	>99
O=CC(O)NCBr	O=C(CO)NCBr	-0.702	-0.711	>99
OC=C(O)NCCc1ccccc1	O=C(CO)NCCc1ccccc1	-1.147	-1.167	>99
O=CC(O)NCCc1ccccc1	O=C(CO)NCCc1ccccc1	-0.851	-0.873	>99
OCC(O)=NCCc1ccccc1	O=C(CO)NCCc1ccccc1	-0.576	-0.614	>99
O=CC(O)NCF	O=C(CO)NCF	-0.732	-0.739	>99
OCC(O)=NCF	O=C(CO)NCF	-0.519	-0.535	>99
OC=C(O)NCF	O=C(CO)NCF	-1.013	-1.042	>99
OC=C(O)NCS	O=C(CO)NCS	-1.065	-1.077	>99
O=CC(O)NCS	O=C(CO)NCS	-0.815	-0.846	>99
OCC(O)=NCS	O=C(CO)NCS	-0.561	-0.587	>99
O=CC(O)NCc1ccc(C(F)(F)F)cc1	O=C(CO)NCc1ccc(C(F)(F)F)cc1	-0.813	-0.819	>99
OCC(O)=NCc1ccc(C(F)(F)F)cc1	O=C(CO)NCc1ccc(C(F)(F)F)cc1	-0.653	-0.666	>99
OC=C(O)NCc1ccc(C(F)(F)F)cc1	O=C(CO)NCc1ccc(C(F)(F)F)cc1	-1.109	-1.128	>99
OCC(O)=NCc1ccccc1	O=C(CO)NCc1ccccc1	-0.607	-0.630	>99
OC=C(O)NCc1ccccc1	O=C(CO)NCc1ccccc1	-1.108	-1.131	>99
O=CC(O)NCc1ccccc1	O=C(CO)NCc1ccccc1	-0.823	-0.827	>99
OC(COC(F)(F)F)=NCOc1ccccc1	O=C(COC(F)(F)F)NCOc1ccccc1	-0.614	-0.632	>99
OC(=COC(F)(F)F)NCOc1ccccc1	O=C(COC(F)(F)F)NCOc1ccccc1	-1.049	-1.034	>99
O=P(O)(O)OCC(O)=NCCO	O=C(COP(=O)(O)O)NCCO	-0.474	-0.540	>99
O=P(O)(O)OC=C(O)NCCO	O=C(COP(=O)(O)O)NCCO	-1.177	-1.212	>99
O=P(O)(O)OC=C(O)NCCc1ccccc1	O=C(COP(=O)(O)O)NCCc1ccccc1	-1.263	-1.246	>99
O=P(O)(O)OCC(O)=NCCc1ccccc1	O=C(COP(=O)(O)O)NCCc1ccccc1	-0.690	-0.696	>99
O=P(O)(O)OC=C(O)NCS	O=C(COP(=O)(O)O)NCS	-1.188	-1.127	>99
O=P(O)(O)OCC(O)=NCS	O=C(COP(=O)(O)O)NCS	-0.603	-0.624	>99
O=S(=O)(O)OC=C(O)NCCc1ccccc1	O=C(COS(=O)(=O)O)NCCc1ccccc1	-1.260	-1.190	>99
O=S(=O)(O)OCC(O)=NCCc1ccccc1	O=C(COS(=O)(=O)O)NCCc1ccccc1	-0.615	-0.570	>99